## Geometry and vibrations of Cc1ccccc1[C@@H](N)Cc1ccnnn1, C12H14N4, calculated (gas phase, Å, at the energy minimum)

Frequencies (harmonic, cm-1): 32, 32, 56, 75, 106, 165, 183, 217, 225, 254, 286, 332, 336, 363, 414, 458, 484, 521, 527, 570, 593, 648, 684, 741, 766, 776, 807, 832, 848, 873, 889, 899, 926, 962, 972, 1004, 1009, 1010, 1016, 1028, 1059, 1068, 1095, 1101, 1134, 1157, 1174, 1187, 1203, 1228, 1259, 1272, 1307, 1317, 1331, 1345, 1381, 1418, 1423, 1428, 1473, 1479, 1498, 1507, 1529, 1580, 1615, 1629, 1651, 1659, 3029, 3038, 3064, 3099, 3123, 3128, 3172, 3184, 3194, 3196, 3206, 3212, 3492, 3576
Zero-point energy: 6.704 eV
Entropy at 298.15 K (vibrations below 60 cm^-1 counted as 60): 499.5 J/(mol K)
Rotational constants (GHz): 1.435, 0.265, 0.237

30
C12H14N4
H -1.44 0.52 -0.68
H -1.53 -0.12 4.12
H -0.18 -3.81 2.43
C -0.72 1.54 2.17
C -0.56 0.05 2.22
H 1.04 0.92 -5.44
H -0.75 -0.95 -1.40
H -1.28 1.89 3.04
C -1.05 -0.66 3.32
C -0.29 -2.74 2.38
H -1.30 -2.57 4.26
C -0.13 0.89 -2.30
H 2.44 -0.73 0.11
N -0.18 2.22 -2.14
H 0.25 2.05 2.18
N 1.74 -0.62 -0.61
C -0.91 -2.05 3.40
H 2.16 -0.04 -1.33
C -0.54 0.08 -1.11
H 0.69 -2.58 0.47
C 0.68 1.23 -4.47
C 0.57 0.06 -0.04
C 0.07 -0.66 1.19
H 0.78 1.10 0.22
H -1.25 1.87 1.28
N 0.20 3.02 -3.12
H 0.36 -0.74 -3.63
N 0.62 2.55 -4.28
C 0.31 0.33 -3.49
C 0.20 -2.05 1.27